## Heats of reaction, computed (isolated molecules, 298.15 K, ±3 kJ/mol)

reaction: type, reaction enthalpy (kJ/mol)
CSSCCc1ccccc1 + ClCl ⇌ CSSCC(Cl)c1ccccc1 + Cl: chlorination of a saturated carbon, -123.8
CSSCCc1ccccc1 + ClCl ⇌ CSSCCc1cccc(Cl)c1 + Cl: chlorination of the aromatic ring, -123.8